**Isomers (computed, isolated molecules, 298.15 K)**

C12H13N3O4S2 (±0.04 eV):

isomer	enthalpy above the lowest of these (eV)
Cc1ccc(S(=O)(=O)Nc2cccc(S(C)(=O)=O)c2)nn1	0.000
NS(=O)(=O)c1cccc2c1CCOC[C@H]2Oc1nncs1	0.037
O=S(=O)(N[C@H]1CCOC1)c1nc(Sc2ccccc2)no1	0.920
COCc1cccc(N[C@H]2S[C@H]2S(=O)(=O)c2nnco2)c1	1.547
C#Cc1c(/C(=N\OC)C(N)=O)csc1C(=O)CS[C@H](N)O	1.651

C7H11F3O4S (±0.011 eV):

isomer	enthalpy above the lowest of these (eV)
C[C@H](COC(F)(F)F)OC(=O)C[S@@](C)=O	0.000
C[C@H](COC(F)(F)F)OC(=O)C[S@](C)=O	0.029

C8H15NO4S (±0.01 eV):

isomer	enthalpy above the lowest of these (eV)
CC(=O)N[C@H]1CCC[C@@H](S(C)(=O)=O)O1	0.000
CC(=O)N[C@H]1CCC[C@H](S(C)(=O)=O)O1	0.139